## Computed effects of one substituent (gas phase, 298.15 K, machine-learned potential, ±0.5 kcal/mol)

### Bond dissociation enthalpy

| substituent | molecule | product | bond dissociation enthalpy (kcal/mol) |
| --- | --- | --- | --- |
| ethyl | C=Cc1ccc(CC)s1 | C=Cc1c[c]c(CC)s1 + [H] | 115.3 |
| carboxymethyl | C=Cc1ccc(CC(=O)O)s1 | C=Cc1c[c]c(CC(=O)O)s1 + [H] | 115.3 |
| H | C=Cc1cccs1 | C=Cc1c[c]cs1 + [H] | 115.5 |
| methyl | C=Cc1ccc(C)s1 | C=Cc1c[c]c(C)s1 + [H] | 115.4 |
| methoxy | C=Cc1ccc(OC)s1 | C=Cc1c[c]c(OC)s1 + [H] | 116.3 |

| substituent | molecule | product | bond dissociation enthalpy (kcal/mol) |
| --- | --- | --- | --- |
| 4-fluorophenyl | COC(=O)C(c1ccccc1)c1ccc(F)cc1 | COC(=O)C(c1cc[c]cc1)c1ccc(F)cc1 + [H] | 113.0 |
| acetamido | COC(=O)C(NC(C)=O)c1ccccc1 | COC(=O)C(NC(C)=O)c1cc[c]cc1 + [H] | 112.8 |
| carboxy | COC(=O)C(C(=O)O)c1ccccc1 | COC(=O)C(C(=O)O)c1cc[c]cc1 + [H] | 113.1 |
| acetoxy | COC(=O)C(OC(C)=O)c1ccccc1 | COC(=O)C(OC(C)=O)c1cc[c]cc1 + [H] | 112.9 |
| H | COC(=O)Cc1ccccc1 | COC(=O)Cc1cc[c]cc1 + [H] | 112.9 |

### Proton affinity

| substituent | molecule | product | proton affinity (kcal/mol) |
| --- | --- | --- | --- |
| methoxy | CCN1CC(OC)CC1=O | CCN1CC(OC)CC1=[OH+] | 220.3 |
| cyclopropyl | CCN1CC(C2CC2)CC1=O | CCN1CC(C2CC2)CC1=[OH+] | 221.2 |
| H | CCN1CCCC1=O | CCN1CCCC1=[OH+] | 219.2 |
| dimethylamino | CCN1CC(N(C)C)CC1=O | CCN1CC(N(C)C)CC1=[OH+] | 220.2 |
| hydroxymethyl | CCN1CC(CO)CC1=O | CCN1CC(CO)CC1=[OH+] | 223.7 |